Calculated positions (Å), displacements from the relaxed shape (Å), forces (meV/Å, ±9) and work on the way back, half of force times distance (meV), distorted molecules. Atoms in the order of the SMILES, hydrogens last

# CC(=O)NC[C@H](C)OC(=O)CCC(=O)O

atom  x (Å)   y (Å)   z (Å)   dx (Å)  dy (Å)  dz (Å)  Fx (meV/Å)  Fy (meV/Å)  Fz (meV/Å)  work (meV)
C1    -0.482  -0.150  3.346   0.041   -0.020  -0.047  -5579       -7691       4372        140
C2    -1.461  -0.429  2.211   -0.018  0.032   -0.031  227         -439        149         11
O3    -2.323  -1.310  2.348   -0.022  0.014   0.019   1040        1504        -1095       11
N4    -1.209  0.383   1.092   0.027   0.119   -0.022  -4992       -5542       432         402
C5    -1.938  0.129   -0.152  0.073   0.070   -0.066  -545        -5115       3035        299
C6    -1.234  -0.849  -1.149  0.072   -0.023  -0.043  -1313       -651        8839        230
C7    -0.978  -2.211  -0.660  0.074   0.020   -0.040  -4642       -1785       6847        327
O8    -0.049  -0.389  -1.235  -0.051  -0.123  0.162   6277        5491        -5770       965
C9    -0.067  0.768   -2.240  -0.099  -0.062  -0.072  6613        -1249       4377        446
O10   -0.977  1.301   -2.669  -0.042  -0.016  0.026   -3920       891         -1889       -51
C11   1.407   1.328   -2.286  -0.022  -0.057  0.029   -1062       530         -4082       63
C12   2.351   0.682   -1.453  -0.123  -0.075  -0.040  6482        -618        3251        440
C13   2.273   0.953   0.061   0.095   -0.007  0.016   -6721       2597        -1183       338
O14   1.392   1.727   0.572   0.029   -0.001  0.073   2926        -1330       -1683       18
O15   2.885   0.138   0.797   -0.066  -0.049  -0.025  2497        -1938       2203        62
H16   -0.022  0.652   3.196   -0.117  -0.092  -0.004  4399        6610        -1030       559
H17   -1.218  0.007   4.381   -0.092  -0.032  0.099   2194        -469        -2905       237
H18   0.182   -1.094  3.595   0.069   -0.102  0.011   -1298       2031        -705        152
H19   -0.532  1.000   1.161   -0.054  0.076   0.071   4019        3486        111         -28
H20   -2.176  1.001   -0.562  0.053   -0.023  -0.023  -1048       3413        -1971       44
H21   -2.827  -0.451  0.184   0.120   -0.033  -0.016  99          894         -215        7
H22   -1.817  -0.953  -1.885  0.069   -0.133  0.143   -3959       -38         -6576       604
H23   -0.380  -2.262  0.369   0.063   -0.042  0.087   -1221       386         -2206       143
H24   -0.483  -2.779  -1.335  0.055   0.030   0.050   1214        -1835       -2195       49
H25   -2.177  -2.759  -0.284  -0.180  -0.045  0.096   3730        1363        -1381       433
H26   1.835   1.182   -3.346  0.122   -0.075  0.014   -1100       -150        1113        54
H27   1.527   2.418   -2.247  0.174   -0.038  -0.109  -1044       -183        531         116
H28   3.507   1.134   -1.577  0.054   -0.068  0.027   -2737       -815        -403        52
H29   2.572   -0.397  -1.641  -0.003  -0.085  -0.052  -658        808         357         43
H30   2.654   0.367   1.717   -0.069  -0.024  -0.021  122         -154        -326        -1

Sum of the work: 6167 meV. Energy above the relaxed shape: 6329 meV

# C=C[C@H](OC)OC(=O)Cc1ccc(N)cc1

atom  x (Å)   y (Å)   z (Å)   dx (Å)  dy (Å)  dz (Å)  Fx (meV/Å)  Fy (meV/Å)  Fz (meV/Å)  work (meV)
C1    0.634   3.156   0.222   0.000   0.000   0.000   -24         13          5           0
C2    1.017   2.189   1.050   0.000   0.000   0.000   28          -21         4           0
C3    0.112   1.627   2.091   0.000   0.000   0.000   -36         25          -7          0
O4    0.816   1.473   3.266   0.000   0.000   0.000   11          -8          6           0
C5    -0.009  1.120   4.365   0.000   0.000   0.000   0           8           12          0
O6    -0.321  0.303   1.678   0.000   0.000   0.000   20          2           5           0
C7    -1.419  0.252   0.902   0.000   0.000   0.000   -20         -26         6           0
O8    -2.091  1.210   0.612   0.000   0.000   0.000   2           6           1           0
C9    -1.660  -1.152  0.404   0.000   0.000   0.000   76          -62         166         0
C10   -0.811  -1.399  -0.819  0.000   0.000   0.000   -1152       709         -987        0
C11   -1.320  -0.946  -2.085  -0.077  0.037   -0.008  6201        -3030       584         297
C12   -0.452  -1.165  -3.202  0.000   0.000   0.000   -1455       566         726         0
C13   0.803   -1.766  -3.095  0.000   0.000   0.000   -180        51          246         0
N14   1.575   -2.008  -4.235  0.000   0.000   0.000   -21         4           -40         0
C15   1.242   -2.181  -1.837  0.000   0.000   0.000   2           7           -34         0
C16   0.444   -1.993  -0.717  0.000   0.000   0.000   -178        115         -240        0
H17   -0.360  3.576   0.280   0.000   0.000   0.000   5           1           -3          0
H18   1.299   3.538   -0.539  0.000   0.000   0.000   3           -2          -7          0
H19   2.000   1.740   0.997   0.000   0.000   0.000   -5          2           1           0
H20   -0.785  2.236   2.225   0.000   0.000   0.000   16          -10         -2          0
H21   -0.805  1.857   4.499   0.000   0.000   0.000   5           -4          1           0
H22   0.629   1.111   5.243   0.000   0.000   0.000   -12         -2          -13         0
H23   -0.450  0.134   4.222   0.000   0.000   0.000   2           1           2           0
H24   -2.716  -1.239  0.164   0.000   0.000   0.000   4           -3          4           0
H25   -1.405  -1.863  1.189   0.000   0.000   0.000   -24         20          21          0
H26   -2.209  -0.505  -2.177  0.000   0.000   0.000   -3311       1635        -347        0
H27   -0.809  -0.843  -4.172  0.000   0.000   0.000   109         -33         -123        0
H28   2.563   -2.081  -4.053  0.000   0.000   0.000   -10         9           9           0
H29   1.393   -1.376  -4.996  0.000   0.000   0.000   -2          0           1           0
H30   2.211   -2.654  -1.738  0.000   0.000   0.000   -7          1           -2          0
H31   0.806   -2.312  0.252   0.000   0.000   0.000   -45         22          7           0

Sum of the work: 297 meV. Energy above the relaxed shape: 285 meV

# CC#CBCP(C)C

atom  x (Å)   y (Å)   z (Å)   dx (Å)  dy (Å)  dz (Å)  Fx (meV/Å)  Fy (meV/Å)  Fz (meV/Å)  work (meV)
C1    2.778   2.386   -1.671  0.000   0.000   0.000   19          -57         -71         0
C2    1.802   1.306   -1.646  0.000   0.000   0.000   204         129         -67         0
C3    0.991   0.399   -1.635  0.000   0.000   0.000   1655        2676        485         0
B4    -0.058  -0.536  -1.477  -0.039  0.191   0.138   810         -5708       -4090       843
C5    -1.256  -0.696  -0.670  0.000   0.000   0.000   -2175       920         1931        0
P6    -0.837  -1.659  0.869   0.000   0.000   0.000   21          -82         129         0
C7    0.209   -0.422  1.733   0.000   0.000   0.000   -8          19          13          0
C8    -2.404  -1.391  1.791   0.000   0.000   0.000   -1          36          -15         0
H9    2.557   3.137   -0.915  0.000   0.000   0.000   -15         -22         -2          0
H10   3.779   1.997   -1.494  0.000   0.000   0.000   20          -4          -6          0
H11   2.775   2.868   -2.648  0.000   0.000   0.000   6           -10         4           0
H12   0.174   -1.680  -2.304  0.000   0.000   0.000   -372        2088        1462        0
H13   -2.096  -1.238  -1.110  0.000   0.000   0.000   307         30          -195        0
H14   -1.574  0.307   -0.378  0.000   0.000   0.000   -490        -4          434         0
H15   -0.263  0.562   1.754   0.000   0.000   0.000   4           -1          8           0
H16   0.380   -0.758  2.756   0.000   0.000   0.000   2           3           -17         0
H17   1.174   -0.338  1.236   0.000   0.000   0.000   9           -3          6           0
H18   -3.209  -1.948  1.314   0.000   0.000   0.000   2           3           1           0
H19   -2.289  -1.768  2.808   0.000   0.000   0.000   9           -8          -17         0
H20   -2.673  -0.334  1.830   0.000   0.000   0.000   -9          -2          6           0

Sum of the work: 843 meV. Energy above the relaxed shape: 952 meV

# C#Cc1cc(CF)n[nH]1

atom  x (Å)   y (Å)   z (Å)   dx (Å)  dy (Å)  dz (Å)  Fx (meV/Å)  Fy (meV/Å)  Fz (meV/Å)  work (meV)
C1    1.931   2.776   1.246   -0.068  -0.033  0.023   247         -459        89          0
C2    1.188   1.847   0.885   -0.078  -0.080  0.037   4714        4917        1928        345
C3    0.429   0.841   0.431   0.034   -0.058  0.022   -3312       311         313         62
C4    0.641   -0.330  -0.181  0.000   -0.010  0.015   1932        -1460       -972        0
C5    -0.650  -0.837  -0.366  -0.017  0.042   0.016   61          -2878       -2010       77
C6    -0.995  -2.208  -1.030  -0.016  -0.013  -0.034  3345        1067        2454        75
F7    0.195   -2.899  -1.452  0.014   -0.075  -0.042  -1503       974         730         62
N8    -1.629  -0.073  0.054   -0.030  0.010   -0.013  1018        1436        867         14
N9    -0.925  0.998   0.590   0.026   0.009   0.047   -2337       478         54          27
H10   2.712   3.546   1.617   0.059   -0.033  0.066   -2081       -1846       -918        61
H11   1.662   -0.691  -0.481  0.068   0.045   -0.020  -1636       112         370         57
H12   -1.492  -2.742  -0.262  -0.015  0.103   0.015   -262        -1105       470         51
H13   -1.593  -2.095  -1.835  0.029   -0.030  0.029   -1739       368         -2624       69
H14   -1.484  1.841   0.941   -0.014  0.093   -0.005  1555        -1916       -749        98

Sum of the work: 998 meV. Energy above the relaxed shape: 1008 meV

# OC[C@@H]1CC[C@@H](S)CC1

atom  x (Å)   y (Å)   z (Å)   dx (Å)  dy (Å)  dz (Å)  Fx (meV/Å)  Fy (meV/Å)  Fz (meV/Å)  work (meV)
O1    0.381   -3.098  0.996   0.000   0.000   0.000   15          -55         6           0
C2    0.914   -1.823  1.330   0.000   0.000   0.000   -80         -71         -41         0
C3    0.076   -0.761  0.652   0.000   0.000   0.000   78          408         1166        0
C4    0.124   -0.891  -0.867  0.000   0.000   0.000   130         459         153         0
C5    -0.712  0.189   -1.548  0.000   0.000   0.000   -5          -13         -31         0
C6    -0.270  1.582   -1.115  0.000   0.000   0.000   221         -303        199         0
S7    -1.216  2.895   -1.941  0.000   0.000   0.000   25          -22         75          0
C8    -0.299  1.721   0.403   0.000   0.000   0.000   142         -144        1221        0
C9    0.527   0.644   1.203   -0.006  0.012   0.130   881         -853        -9630       634
H10   0.916   -3.772  1.416   0.000   0.000   0.000   10          -22         1           0
H11   0.896   -1.671  2.414   0.000   0.000   0.000   -2          -19         -15         0
H12   1.952   -1.738  0.991   0.000   0.000   0.000   9           2           3           0
H13   -0.960  -0.901  0.977   0.000   0.000   0.000   -45         -115        -26         0
H14   1.166   -0.799  -1.192  0.000   0.000   0.000   17          -5          -26         0
H15   -0.217  -1.881  -1.167  0.000   0.000   0.000   -4          6           93          0
H16   -0.648  0.103   -2.632  0.000   0.000   0.000   -9          3           -3          0
H17   -1.765  0.060   -1.279  0.000   0.000   0.000   7           1           1           0
H18   0.753   1.752   -1.465  0.000   0.000   0.000   15          1           -27         0
H19   -2.405  2.555   -1.426  0.000   0.000   0.000   3           1           -5          0
H20   -1.339  1.643   0.739   0.000   0.000   0.000   -57         93          -68         0
H21   0.054   2.711   0.689   0.000   0.000   0.000   -83         94          -62         0
H22   0.477   0.738   2.159   0.000   0.000   0.000   -373        581         6008        0
H23   1.586   0.760   0.796   0.000   0.000   0.000   -895        -26         1007        0

Sum of the work: 634 meV. Energy above the relaxed shape: 582 meV